## Proton affinities, computed (gas phase, 298.15 K, ±2 kJ/mol)

### CCc1ccc2ccc(N)cc2n1

ion formed: atom; proton affinity (kJ/mol)
CCc1ccc2ccc(N)cc2[nH+]1: N; 1001.3
CCc1ccc2ccc([NH3+])cc2n1: N; 888.0

### CCc1ccc2ccc(N)nc2c1

CCc1ccc2ccc(N)[nH+]c2c1: N; 980.6
CCc1ccc2ccc([NH3+])nc2c1: N; 888.0

### CCc1ccc2ccc(NC(C)=O)nc2c1

CCc1ccc2ccc(NC(C)=O)[nH+]c2c1: N; 991.6

### CCc1ccc2ccc(O)nc2c1

CCc1ccc2ccc(O)[nH+]c2c1: N; 946.5
CCc1ccc2ccc([OH2+])nc2c1: O; 757.1